**Calculated acidities of COP(=O)(OC)OCC(=O)CSC (isolated molecules, 298.15 K, machine-learned potential, ±0.6 kcal/mol)**

| ion formed | atom | deprotonation enthalpy (kcal/mol) |
| --- | --- | --- |
| COP(=O)(OC)OCC(=O)[CH-]SC | C | 345.0 |
| COP(=O)(OC)O[CH-]C(=O)CSC | C | 348.6 |